**Calculated deprotonation enthalpies (gas phase, 298.15 K, ±2 kJ/mol)**

**acetylcyclopentane, CC(=O)C1CCCC1**

ion formed	atom	deprotonation enthalpy (kJ/mol)
[CH2-]C(=O)C1CCCC1	C	1533.1
CC(=O)[C-]1CCCC1	C	1540.7

**N=C(CC(=O)O)OCN**

ion formed	atom	deprotonation enthalpy (kJ/mol)
N=C(CC(=O)[O-])OCN	O	1394.5
N=C([CH-]C(=O)O)OCN	C	1431.8

**O=C(CF)OC(F)(F)F**

ion formed	atom	deprotonation enthalpy (kJ/mol)
O=C([CH-]F)OC(F)(F)F	C	1461.6